# Geometry, computed (gas phase, Å, at the energy minimum)

25
C8H15NS
H -2.16 1.90 1.18
H -2.23 0.44 2.16
C -0.53 0.53 0.76
H -0.67 -1.29 -0.36
C 2.18 -1.03 0.01
H 0.26 1.03 -2.06
C 0.45 0.06 -1.60
S 0.26 -0.47 2.05
C -1.99 0.82 1.17
H -3.75 0.69 -0.15
C -2.83 0.16 0.06
H 0.37 -0.68 -2.39
H 1.62 -1.94 -0.20
C 1.96 -0.59 1.45
H 0.03 1.46 0.64
N -1.97 0.11 -1.13
C -0.65 -0.22 -0.59
H -3.08 -0.86 0.34
H 2.46 0.37 1.61
H 2.08 1.03 -0.57
H 2.56 -0.03 -1.86
C 1.87 0.06 -1.02
H -1.93 1.04 -1.54
H 2.42 -1.31 2.14
H 3.24 -1.29 -0.08
SMILES: C1CC[C@@H]2NCC[C@H]2SC1